Electron affinities of radicals, calculated (isolated molecules, 298.15 K, machine-learned potential, ±2 kJ/mol)

| radical | anion | electron affinity (kJ/mol) |
| --- | --- | --- |
| CC[CH]C(=O)NCS | CC[CH-]C(=O)NCS | 167.9 |
| N#C[C](Br)Cc1ccc(F)cc1 | N#C[C-](Br)Cc1ccc(F)cc1 | 209.5 |
| CS(=O)(=O)C1CCC(CC[O])C1=O | CS(=O)(=O)C1CCC(CC[O-])C1=O | 231.2 |
| CCCC(=O)NC[S] | CCCC(=O)NC[S-] | 245.0 |
| CS(=O)(=O)C1CC[C](CCO)C1=O | CS(=O)(=O)C1CC[C-](CCO)C1=O | 261.8 |
| [CH2]S(=O)(=O)C1CCC(CCO)C1=O | [CH2-]S(=O)(=O)C1CCC(CCO)C1=O | 265.0 |
| CCCC(=O)[N]CS | CCCC(=O)[N-]CS | 296.7 |
| CS(=O)(=O)[C]1CCC(CCO)C1=O | CS(=O)(=O)[C-]1CCC(CCO)C1=O | 321.9 |